Conformers of CC(=O)CC[C@@H](O)C(C)(C)C (computed, gas phase, atoms numbered as in the SMILES, hydrogens last, machine-learned potential, ±0.1 kcal/mol):

{"conformer": "1", "shape": "C1-C2-C4-C5 174°; C2-C4-C5-C6 -83°; C4-C5-C6-O7 46°; C5-C6-O7-H20 43°; C5-C6-C8-C9 173°; hydrogen bond O7-H···O3 2.11 Å", "relative_energy_kcal_per_mol": 0.00}
{"conformer": "2", "shape": "C1-C2-C4-C5 91°; C2-C4-C5-C6 52°; C4-C5-C6-O7 46°; C5-C6-O7-H20 -76°; C5-C6-C8-C9 -69°; hydrogen bond O7-H···O3 2.06 Å", "relative_energy_kcal_per_mol": 0.42}
{"conformer": "3", "shape": "C1-C2-C4-C5 -170°; C2-C4-C5-C6 73°; C4-C5-C6-O7 61°; C5-C6-O7-H20 63°; C5-C6-C8-C9 -63°", "relative_energy_kcal_per_mol": 1.51}
{"conformer": "4", "shape": "C1-C2-C4-C5 180°; C2-C4-C5-C6 -177°; C4-C5-C6-O7 60°; C5-C6-O7-H20 61°; C5-C6-C8-C9 59°", "relative_energy_kcal_per_mol": 2.06}
{"conformer": "5", "shape": "C1-C2-C4-C5 -69°; C2-C4-C5-C6 -57°; C4-C5-C6-O7 74°; C5-C6-O7-H20 -132°; C5-C6-C8-C9 -57°", "relative_energy_kcal_per_mol": 2.13}